Calculated geometry (isolated molecules, Å, at the energy minimum)

32
C14H16N2
C 2.68 0.45 0.57
C -2.97 0.04 2.98
C -0.59 -0.11 2.61
C -0.83 -0.70 -2.80
C 0.70 1.73 1.47
H -1.80 2.81 1.41
H 0.50 2.71 1.05
H 0.34 -0.66 2.70
C -0.59 1.15 2.00
N 3.29 -0.34 -0.32
H 3.15 -1.38 -2.07
H -1.76 -1.63 3.57
C -1.79 1.84 1.88
H 3.26 0.76 1.42
H -1.29 -1.28 -2.00
H -0.39 0.71 -0.78
C 1.36 0.85 0.43
C 1.27 -0.38 -1.64
H 2.16 -1.75 -3.84
C -1.77 -0.66 3.10
C 2.61 -0.74 -1.39
H -3.89 -0.38 3.36
H 1.40 1.88 2.30
H -3.90 1.84 2.27
C 1.16 -1.95 -3.49
H 1.18 -2.84 -2.86
C 0.65 0.42 -0.68
H -1.14 0.34 -2.70
H 0.54 -2.15 -4.36
N 0.62 -0.79 -2.80
C -2.97 1.29 2.37
H -1.20 -1.06 -3.76
SMILES: CN(C)c1cncc(Cc2ccccc2)c1

20
C7H10N2O
H -1.29 2.81 -1.05
C -0.63 -2.11 0.68
H -1.63 1.93 0.45
C 1.13 2.16 -0.66
C -1.31 1.82 -0.59
C -0.88 -0.85 0.17
H -1.38 -3.73 1.32
H 1.46 2.37 0.36
O -1.70 -2.89 0.98
H 0.82 3.10 -1.13
H 2.37 0.06 -0.12
H -1.91 -0.54 0.05
H 0.90 -3.52 1.25
C 0.68 -2.53 0.86
H 1.97 1.78 -1.23
N 1.72 -1.75 0.57
H -2.04 1.22 -1.12
N 0.01 1.24 -0.71
C 0.20 -0.02 -0.16
C 1.49 -0.53 0.09
SMILES: CN(C)c1cncc(O)c1

20
C7H10N2S
C -1.82 -1.12 -0.78
C 0.22 2.19 0.81
H 2.28 0.22 1.69
C -1.10 -2.29 -0.99
H -0.46 2.61 0.07
C 0.85 -1.29 -0.35
H 1.91 -1.41 -0.18
S -3.56 -1.01 -1.04
H -3.73 -2.29 -1.41
H -1.71 0.92 -0.16
C -1.15 0.01 -0.34
H -0.36 1.92 1.70
N 0.21 -2.37 -0.77
H 2.93 0.40 0.05
C 0.23 -0.04 -0.13
H -1.60 -3.19 -1.33
N 0.95 1.07 0.25
H 0.93 2.97 1.08
H 2.71 1.82 1.05
C 2.28 0.86 0.79
SMILES: CN(C)c1cncc(S)c1